## Conformers, calculated (isolated molecules, atoms numbered as in the SMILES, hydrogens last, ±0.1 kcal/mol)

### CS(=O)(=O)[C@H]1C[C@@H](S(=O)(=O)Nc2cccnc2)CCO1

conformer: shape, ΔE (kcal/mol)
1: C1-S2-C5-C6 -176°; C6-C7-S8-O9 54°; C7-S8-N11-C12 -56°; S8-N11-C12-C13 -54°; S2 on C5 equatorial; S8 on C7 equatorial, 0.00
2: C1-S2-C5-C6 -174°; C6-C7-S8-O9 174°; C7-S8-N11-C12 -101°; S8-N11-C12-C13 23°; S2 on C5 equatorial; S8 on C7 equatorial, 1.50
3: C1-S2-C5-C6 -70°; C6-C7-S8-O9 56°; C7-S8-N11-C12 70°; S8-N11-C12-C13 -129°; S2 on C5 equatorial; S8 on C7 equatorial, 2.18
4: C1-S2-C5-C6 179°; C6-C7-S8-O9 70°; C7-S8-N11-C12 57°; S8-N11-C12-C13 55°, 2.26
5: C1-S2-C5-C6 -173°; C6-C7-S8-O9 -173°; C7-S8-N11-C12 -101°; S8-N11-C12-C13 -104°; S2 on C5 equatorial; S8 on C7 equatorial, 2.66

### CS(=O)(=O)[C@@H]1C[C@H](SCO)C1

1: C1-S2-C5-C6 168°; C6-C7-S8-C9 -44°; C7-S8-C9-O10 -67°; S8-C9-O10-H21 99°; hydrogen bond O10-H···O3 1.90 Å, 0.00
2: C1-S2-C5-C6 -64°; C6-C7-S8-C9 -42°; C7-S8-C9-O10 81°; S8-C9-O10-H21 51°, 1.78
3: C1-S2-C5-C6 171°; C6-C7-S8-C9 179°; C7-S8-C9-O10 66°; S8-C9-O10-H21 56°, 2.34
4: C1-S2-C5-C6 -69°; C6-C7-S8-C9 176°; C7-S8-C9-O10 64°; S8-C9-O10-H21 55°, 2.42
5: C1-S2-C5-C6 -70°; C6-C7-S8-C9 177°; C7-S8-C9-O10 -66°; S8-C9-O10-H21 -56°, 2.42

### CS(=O)(=O)[C@H]1C[C@]2(N(C/C=N/O)c3cccc(Cl)c3)CCOC[C@@H]12

1: C1-S2-C5-C6 14°; C6-C7-N8-C9 140°; C7-N8-C9-C10 91°; N8-C9-C10-N11 119°; C10-N11-O12-H34 179°, 0.00
2: C1-S2-C5-C6 -3°; C6-C7-N8-C9 155°; C7-N8-C9-C10 -120°; N8-C9-C10-N11 -124°; C10-N11-O12-H34 179°, 0.31
3: C1-S2-C5-C6 135°; C6-C7-N8-C9 170°; C7-N8-C9-C10 -147°; N8-C9-C10-N11 -124°; C10-N11-O12-H34 -177°, 1.45
4: C1-S2-C5-C6 135°; C6-C7-N8-C9 144°; C7-N8-C9-C10 88°; N8-C9-C10-N11 4°; C10-N11-O12-H34 -175°, 1.62

### CS(=O)(=O)[C@H]1C[C@]2(N(C/C=N\O)c3cccc(Cl)c3)CCOC[C@H]12

1: C1-S2-C5-C6 -173°; C6-C7-N8-C9 142°; C7-N8-C9-C10 -104°; N8-C9-C10-N11 178°; C10-N11-O12-H34 179°, 0.00
2: C1-S2-C5-C6 -170°; C6-C7-N8-C9 45°; C7-N8-C9-C10 151°; N8-C9-C10-N11 -83°; C10-N11-O12-H34 -176°; C6 on C7 axial; N8 on C7 axial; C5 on C24 axial, 0.48
3: C1-S2-C5-C6 -174°; C6-C7-N8-C9 -58°; C7-N8-C9-C10 162°; N8-C9-C10-N11 -83°; C10-N11-O12-H34 -180°, 0.87
4: C1-S2-C5-C6 -175°; C6-C7-N8-C9 152°; C7-N8-C9-C10 95°; N8-C9-C10-N11 -126°; C10-N11-O12-H34 -180°, 1.60
5: C1-S2-C5-C6 -49°; C6-C7-N8-C9 158°; C7-N8-C9-C10 94°; N8-C9-C10-N11 -128°; C10-N11-O12-H34 -180°, 1.84

### CS(=O)(=O)[C@H]1C[C@]2(N(C/C=N\O)c3cccc(Cl)c3)CCOC[C@@H]12

1: C1-S2-C5-C6 5°; C6-C7-N8-C9 159°; C7-N8-C9-C10 -124°; N8-C9-C10-N11 -154°; C10-N11-O12-H34 179°, 0.00
2: C1-S2-C5-C6 123°; C6-C7-N8-C9 162°; C7-N8-C9-C10 -125°; N8-C9-C10-N11 -167°; C10-N11-O12-H34 179°, 0.25
3: C1-S2-C5-C6 136°; C6-C7-N8-C9 150°; C7-N8-C9-C10 87°; N8-C9-C10-N11 -165°; C10-N11-O12-H34 178°, 0.50
4: C1-S2-C5-C6 124°; C6-C7-N8-C9 165°; C7-N8-C9-C10 -127°; N8-C9-C10-N11 -162°; C10-N11-O12-H34 178°, 0.80
5: C1-S2-C5-C6 142°; C6-C7-N8-C9 157°; C7-N8-C9-C10 -172°; N8-C9-C10-N11 -131°; C10-N11-O12-H34 179°, 2.60

### CS(=O)(=O)[C@H]1C[C@]2(O)C[C@H](CCO)S[C@H]2O[C@@H]1F

1: C1-S2-C5-C6 -78°; C6-C7-O8-H25 154°; C9-C10-C11-C12 177°; C10-C11-C12-O13 -59°; C11-C12-O13-H33 177°; S2 on C5 axial; O8 on C7 axial; C9 on C7 equatorial; S14 on C15 equatorial; F18 on C17 axial, 0.00
2: C1-S2-C5-C6 -78°; C6-C7-O8-H25 151°; C9-C10-C11-C12 177°; C10-C11-C12-O13 180°; C11-C12-O13-H33 66°; S2 on C5 axial; O8 on C7 axial; C9 on C7 equatorial; S14 on C15 equatorial; F18 on C17 axial, 1.67
3: C1-S2-C5-C6 -78°; C6-C7-O8-H25 152°; C9-C10-C11-C12 -43°; C10-C11-C12-O13 -45°; C11-C12-O13-H33 -43°; S2 on C5 axial; O8 on C7 axial; C9 on C7 equatorial; S14 on C15 equatorial; F18 on C17 axial, 1.78
4: C1-S2-C5-C6 -79°; C6-C7-O8-H25 153°; C9-C10-C11-C12 -62°; C10-C11-C12-O13 73°; C11-C12-O13-H33 71°; S2 on C5 axial; O8 on C7 axial; C9 on C7 equatorial; S14 on C15 equatorial; F18 on C17 axial, 1.81
5: C1-S2-C5-C6 -103°; C6-C7-O8-H25 -31°; C9-C10-C11-C12 177°; C10-C11-C12-O13 -178°; C11-C12-O13-H33 -176°; S2 on C5 axial; O8 on C7 axial; C9 on C7 equatorial; S14 on C15 equatorial; F18 on C17 axial; hydrogen bond O8-H···O3 2.07 Å, 1.87